# Reaction enthalpies from bond strengths (computed, gas phase, 298.15 K, bond dissociation enthalpies in kJ/mol, machine-learned potential, ±1.9 kJ/mol)

O=CCCC[SiH3] + BrBr → O=CCCC([SiH3])Br + Br; broken C-H in O=CCCC[SiH3] 409, Br-Br in BrBr 192; formed C-Br in O=CCCC([SiH3])Br 288, H-Br in Br 365; ΔH 601 - 653 = -52 kJ/mol